## Conformers, calculated (isolated molecules, atoms numbered as in the SMILES, hydrogens last, ±0.4 kJ/mol)

### CP(C)c1c(O)cc(NC(=O)c2ccccc2)cc1C=O

| conformer | shape | ΔE (kJ/mol) |
| --- | --- | --- |
| 1 | C1-P2-C4-C5 -124°; C4-C5-O6-H28 0°; C7-C8-N9-C10 -173°; C8-N9-C10-O11 1°; N9-C10-C12-C13 -154° | 0.0 |
| 2 | C1-P2-C4-C5 52°; C4-C5-O6-H28 180°; C7-C8-N9-C10 -7°; C8-N9-C10-O11 -1°; N9-C10-C12-C13 152° | 5.6 |
| 3 | C1-P2-C4-C5 126°; C4-C5-O6-H28 0°; C7-C8-N9-C10 -167°; C8-N9-C10-O11 0°; N9-C10-C12-C13 27° | 11.1 |
| 4 | C1-P2-C4-C5 -53°; C4-C5-O6-H28 2°; C7-C8-N9-C10 4°; C8-N9-C10-O11 2°; N9-C10-C12-C13 27° | 16.3 |
| 5 | C1-P2-C4-C5 52°; C4-C5-O6-H28 -180°; C7-C8-N9-C10 166°; C8-N9-C10-O11 0°; N9-C10-C12-C13 155° | 21.2 |

### Nc1ccc(CC(=O)C[C@H](O)S)cc1

| conformer | shape | ΔE (kJ/mol) |
| --- | --- | --- |
| 1 | H15-N1-C2-C3 26°; C4-C5-C6-C7 73°; C5-C6-C7-O8 -128°; C6-C7-C9-C10 161°; C7-C9-C10-O11 62°; hydrogen bond O11-H···O8 2.04 Å | 0.0 |
| 2 | H15-N1-C2-C3 -157°; C4-C5-C6-C7 -67°; C5-C6-C7-O8 111°; C6-C7-C9-C10 -175°; C7-C9-C10-O11 -61°; hydrogen bond O11-H···O8 2.04 Å | 4.0 |
| 3 | H15-N1-C2-C3 -27°; C4-C5-C6-C7 -113°; C5-C6-C7-O8 -118°; C6-C7-C9-C10 115°; C7-C9-C10-O11 -62° | 4.6 |
| 4 | H15-N1-C2-C3 -157°; C4-C5-C6-C7 -65°; C5-C6-C7-O8 114°; C6-C7-C9-C10 -104°; C7-C9-C10-O11 54° | 5.0 |
| 5 | H15-N1-C2-C3 -27°; C4-C5-C6-C7 88°; C5-C6-C7-O8 -4°; C6-C7-C9-C10 135°; C7-C9-C10-O11 60°; hydrogen bond O11-H···O8 1.94 Å | 5.3 |

### COc1ccc(CN)c(C(=O)O)c1NC(=O)c1nnns1

| conformer | shape | ΔE (kJ/mol) |
| --- | --- | --- |
| 1 | C1-O2-C3-C4 -1°; C5-C6-C7-N8 -110°; C6-C7-N8-H29 179°; C6-C9-C10-O11 129°; C9-C10-O12-H31 2°; hydrogen bond O12-H···N8 1.77 Å | 0.0 |
| 2 | C1-O2-C3-C4 0°; C5-C6-C7-N8 13°; C6-C7-N8-H29 -170°; C6-C9-C10-O11 124°; C9-C10-O12-H31 -178° | 13.7 |
| 3 | C1-O2-C3-C4 -10°; C5-C6-C7-N8 -121°; C6-C7-N8-H29 70°; C6-C9-C10-O11 53°; C9-C10-O12-H31 -179° | 14.7 |
| 4 | C1-O2-C3-C4 -12°; C5-C6-C7-N8 -116°; C6-C7-N8-H29 49°; C6-C9-C10-O11 -141°; C9-C10-O12-H31 179°; hydrogen bond N14-H···O11 2.11 Å | 17.7 |
| 5 | C1-O2-C3-C4 -6°; C5-C6-C7-N8 -90°; C6-C7-N8-H29 -70°; C6-C9-C10-O11 -50°; C9-C10-O12-H31 180° | 22.7 |

### NC[C@H](C=O)/C=C/F

| conformer | shape | ΔE (kJ/mol) |
| --- | --- | --- |
| 1 | H9-N1-C2-C3 77°; N1-C2-C3-C4 -62°; C2-C3-C4-O5 -9°; C2-C3-C6-C7 -124° | 0.0 |
| 2 | H9-N1-C2-C3 -78°; N1-C2-C3-C4 65°; C2-C3-C4-O5 4°; C2-C3-C6-C7 -130° | 0.1 |
| 3 | H9-N1-C2-C3 176°; N1-C2-C3-C4 -170°; C2-C3-C4-O5 -1°; C2-C3-C6-C7 -117° | 3.1 |
| 4 | H9-N1-C2-C3 61°; N1-C2-C3-C4 -63°; C2-C3-C4-O5 -9°; C2-C3-C6-C7 96° | 6.9 |
| 5 | H9-N1-C2-C3 63°; N1-C2-C3-C4 -171°; C2-C3-C4-O5 -111°; C2-C3-C6-C7 -106° | 7.3 |

### NC[C@H](C=O)/C=C\F

| conformer | shape | ΔE (kJ/mol) |
| --- | --- | --- |
| 1 | H9-N1-C2-C3 165°; N1-C2-C3-C4 65°; C2-C3-C4-O5 3°; C2-C3-C6-C7 -145° | 0.0 |
| 2 | H9-N1-C2-C3 61°; N1-C2-C3-C4 -62°; C2-C3-C4-O5 -8°; C2-C3-C6-C7 -128° | 5.5 |
| 3 | H9-N1-C2-C3 -57°; N1-C2-C3-C4 69°; C2-C3-C4-O5 -108°; C2-C3-C6-C7 -80° | 7.0 |
| 4 | H9-N1-C2-C3 -75°; N1-C2-C3-C4 -63°; C2-C3-C4-O5 -119°; C2-C3-C6-C7 -79° | 8.7 |

### c1ncc2c(n1)[C@H]1CCCCCC[C@H]21

| conformer | shape | ΔE (kJ/mol) |
| --- | --- | --- |
| 1 | differs in other angles | 0.0 |
| 2 | differs in other angles | 4.2 |
| 3 | differs in other angles | 11.6 |